Calculated conformers (isolated molecules, atoms numbered as in the SMILES, hydrogens last, ±0.4 kJ/mol):

CC(C)(C)[C@@H]1CCC[C@H](C(N)=O)N1

conformer  shape                                                                                                  energy above the lowest (kJ/mol)
1          C1-C2-C5-C6 179°; C8-C9-C10-N11 -100°; C9-C10-N11-H31 172°; C2 on C5 equatorial; C10 on C9 equatorial  0.00
2          C1-C2-C5-C6 69°; C8-C9-C10-N11 -146°; C9-C10-N11-H31 -6°; C2 on C5 equatorial; C10 on C9 equatorial    2.44
3          C1-C2-C5-C6 -179°; C8-C9-C10-N11 19°; C9-C10-N11-H31 -14°; C2 on C5 equatorial; C10 on C9 equatorial   9.02
4          C1-C2-C5-C6 -170°; C8-C9-C10-N11 100°; C9-C10-N11-H31 15°; C2 on C5 equatorial; C10 on C9 equatorial   11.10

CC(C)(C)N1CCC[C@@H]1O

conformer  shape                                 energy above the lowest (kJ/mol)
1          C1-C2-N5-C6 52°; C8-C9-O10-H27 -100°  0.00
2          C1-C2-N5-C6 -60°; C8-C9-O10-H27 -79°  9.87
3          C1-C2-N5-C6 55°; C8-C9-O10-H27 59°    10.30
4          C1-C2-N5-C6 43°; C8-C9-O10-H27 153°   26.97